## Bond dissociation enthalpies of CC(=O)OCS(=O)(=O)O (computed, gas phase, 298.15 K, from a machine-learned potential, ±0.02 eV)

| bond | radicals formed | bond dissociation enthalpy (eV) |
| --- | --- | --- |
| C-C | methyl radical ([CH3]) + O=[C]OCS(=O)(=O)O | 4.286 |
| C-O | acetyl radical (C[C]=O) + [O]CS(=O)(=O)O | 4.425 |
| C-O | CC([O])=O + [CH2]S(=O)(=O)O | 3.873 |
| C-S | [CH2]OC(C)=O + O=[S](=O)O | 3.283 |
| O-S | CC(=O)OC[S](=O)=O + hydroxyl radical ([OH]) | 3.973 |
| C-H | [CH2]C(=O)OCS(=O)(=O)O + hydrogen atom ([H]) | 4.286 |
| C-H | CC(=O)O[CH]S(=O)(=O)O + hydrogen atom ([H]) | 4.336 |
| O-H | CC(=O)OCS([O])(=O)=O + hydrogen atom ([H]) | 4.850 |